## Conformers, computed (isolated molecules, atoms numbered as in the SMILES, hydrogens last, ±0.1 kcal/mol)

### C=C(CCl)CO/C=C/C#CC

| conformer | shape | ΔE (kcal/mol) |
| --- | --- | --- |
| 1 | C1-C2-C3-Cl4 115°; C1-C2-C5-O6 125°; C2-C5-O6-C7 179°; C5-O6-C7-C8 1° | 0.00 |
| 2 | C1-C2-C3-Cl4 114°; C1-C2-C5-O6 139°; C2-C5-O6-C7 -75°; C5-O6-C7-C8 1° | 0.57 |
| 3 | C1-C2-C3-Cl4 3°; C1-C2-C5-O6 127°; C2-C5-O6-C7 178°; C5-O6-C7-C8 2° | 1.07 |
| 4 | C1-C2-C3-Cl4 -114°; C1-C2-C5-O6 -125°; C2-C5-O6-C7 68°; C5-O6-C7-C8 -167° | 1.12 |
| 5 | C1-C2-C3-Cl4 -119°; C1-C2-C5-O6 -8°; C2-C5-O6-C7 -80°; C5-O6-C7-C8 5° | 1.28 |

### C=C(CCl)CO/C=C\C#CC

| conformer | shape | ΔE (kcal/mol) |
| --- | --- | --- |
| 1 | C1-C2-C3-Cl4 -117°; C1-C2-C5-O6 -130°; C2-C5-O6-C7 69°; C5-O6-C7-C8 -146° | 0.00 |
| 2 | C1-C2-C3-Cl4 -115°; C1-C2-C5-O6 -129°; C2-C5-O6-C7 69°; C5-O6-C7-C8 -148° | 0.01 |
| 3 | C1-C2-C3-Cl4 -120°; C1-C2-C5-O6 -11°; C2-C5-O6-C7 -80°; C5-O6-C7-C8 0° | 0.55 |
| 4 | C1-C2-C3-Cl4 -116°; C1-C2-C5-O6 -126°; C2-C5-O6-C7 -162°; C5-O6-C7-C8 -171° | 0.69 |